Computed electron affinities of radicals (gas phase, 298.15 K, machine-learned potential, ±2 kJ/mol)

radical: anion; electron affinity (kJ/mol)
- C=CCOC(=O)[CH]OP(=O)(OC)OC: C=CCOC(=O)[CH-]OP(=O)(OC)OC; 203.3